# Calculated enthalpies of isomers of C11H10N2O (isolated molecules, 298.15 K, from a machine-learned potential, ±0.6 kcal/mol)

isomer: relative enthalpy (kcal/mol)
- Oc1ncc(Cc2ccccc2)cn1: 0.0
- Oc1cnc(Cc2ccccc2)cn1: 4.9
- COc1ccnc(-c2ccccc2)n1: 5.0
- OCc1ccnc(-c2ccccc2)n1: 5.0
- O=Cc1nc(Cc2ccccc2)c[nH]1: 5.1
- OCc1ncc(-c2ccccc2)cn1: 7.9
- Oc1cnc(Cc2ccccc2)nc1: 9.2
- COc1ncc(-c2ccccc2)cn1: 9.6
- OCc1cnc(-c2ccccc2)nc1: 9.7
- OCc1cnc(-c2ccccc2)cn1: 12.3
- COc1cnc(-c2ccccc2)cn1: 14.4
- COc1cnc(-c2ccccc2)nc1: 17.2